## Enthalpies of isomers of C12H13N (computed, isolated molecules, 298.15 K, ±2 kJ/mol)

{"isomer": "C=CCc1cccc(CCC#N)c1", "delta_h_relative_to_the_lowest_isomer_listed_kj_per_mol": 0}
{"isomer": "N#Cc1cccc(CCC2CC2)c1", "delta_h_relative_to_the_lowest_isomer_listed_kj_per_mol": 26}